**Torsional profiles of CC(=O)C[C@@H]1CCC1=O (computed, isolated molecules, the rest relaxed at each angle, atoms numbered as in the SMILES, hydrogens last, ±0.1 kcal/mol)**

{"c1_c2_c4_c5_angle_degrees": 0, "relative_energy_kcal_per_mol": 3.1}
{"c1_c2_c4_c5_angle_degrees": 15, "relative_energy_kcal_per_mol": 3.1}
{"c1_c2_c4_c5_angle_degrees": 30, "relative_energy_kcal_per_mol": 2.8}
{"c1_c2_c4_c5_angle_degrees": 45, "relative_energy_kcal_per_mol": 2.6}
{"c1_c2_c4_c5_angle_degrees": 60, "relative_energy_kcal_per_mol": 2.5}
{"c1_c2_c4_c5_angle_degrees": 75, "relative_energy_kcal_per_mol": 2.3}
{"c1_c2_c4_c5_angle_degrees": 90, "relative_energy_kcal_per_mol": 1.9}
{"c1_c2_c4_c5_angle_degrees": 105, "relative_energy_kcal_per_mol": 1.7}
{"c1_c2_c4_c5_angle_degrees": 120, "relative_energy_kcal_per_mol": 1.5}
{"c1_c2_c4_c5_angle_degrees": 135, "relative_energy_kcal_per_mol": 1.1}
{"c1_c2_c4_c5_angle_degrees": 150, "relative_energy_kcal_per_mol": 0.5}
{"c1_c2_c4_c5_angle_degrees": 165, "relative_energy_kcal_per_mol": 0.1}
{"c1_c2_c4_c5_angle_degrees": 180, "relative_energy_kcal_per_mol": 0.0}
{"c1_c2_c4_c5_angle_degrees": 195, "relative_energy_kcal_per_mol": 0.3}
{"c1_c2_c4_c5_angle_degrees": 210, "relative_energy_kcal_per_mol": 0.9}
{"c1_c2_c4_c5_angle_degrees": 225, "relative_energy_kcal_per_mol": 1.6}
{"c1_c2_c4_c5_angle_degrees": 240, "relative_energy_kcal_per_mol": 1.8}
{"c1_c2_c4_c5_angle_degrees": 255, "relative_energy_kcal_per_mol": 1.6}
{"c1_c2_c4_c5_angle_degrees": 270, "relative_energy_kcal_per_mol": 1.4}
{"c1_c2_c4_c5_angle_degrees": 285, "relative_energy_kcal_per_mol": 1.5}
{"c1_c2_c4_c5_angle_degrees": 300, "relative_energy_kcal_per_mol": 1.7}
{"c1_c2_c4_c5_angle_degrees": 315, "relative_energy_kcal_per_mol": 1.8}
{"c1_c2_c4_c5_angle_degrees": 330, "relative_energy_kcal_per_mol": 2.3}
{"c1_c2_c4_c5_angle_degrees": 345, "relative_energy_kcal_per_mol": 2.8}